# Computed electron affinities of radicals (isolated molecules, 298.15 K, ±2 kJ/mol)

radical: anion | electron affinity (kJ/mol)
- [O]N1CCC(S)CC1=O: O=C1CC(S)CCN1[O-] | 168.0
- O=C1[CH]C(S)CCN1Cc1ccccc1: O=C1[CH-]C(S)CCN1Cc1ccccc1 | 186.4
- O=C1[CH]C(S)CCN1O: O=C1[CH-]C(S)CCN1O | 211.7
- O=C1[CH]C(S)CCN1Cl: O=C1[CH-]C(S)CCN1Cl | 216.6
- O=C1[CH]C(S)CCN1F: O=C1[CH-]C(S)CCN1F | 220.6
- O=C1CC([S])CCN1Cc1ccccc1: O=C1CC([S-])CCN1Cc1ccccc1 | 253.2
- O=C1CC([S])CCN1O: O=C1CC([S-])CCN1O | 255.7
- O=C1CC([S])CCN1Cl: O=C1CC([S-])CCN1Cl | 261.0
- O=C1CC([S])CCN1F: O=C1CC([S-])CCN1F | 263.2